**Electron affinities of radicals, computed (gas phase, 298.15 K, ±1.8 kJ/mol)**

| radical | anion | electron affinity (kJ/mol) |
| --- | --- | --- |
| CC(C)c1cc(C[O])no1 | CC(C)c1cc(C[O-])no1 | 217.7 |
| C[N]C(=O)CS | C[N-]C(=O)CS | 290.3 |
| CNC(=O)[CH]S | CNC(=O)[CH-]S | 170.6 |
| CNC(=O)C[S] | CNC(=O)C[S-] | 251.0 |
| [CH2]C(=O)Oc1cc(Cc2ccccc2)on1 | [CH2-]C(=O)Oc1cc(Cc2ccccc2)on1 | 232.8 |